Electron affinities of radicals, calculated (gas phase, 298.15 K, ±0.8 kcal/mol):

| radical | anion | electron affinity (kcal/mol) |
| --- | --- | --- |
| C[N]c1nncnc1C#N | C[N-]c1nncnc1C#N | 73.6 |
| C[N]c1nnnc(C)c1C(C#N)Cc1cc(NC(S)C(N)=O)sn1 | C[N-]c1nnnc(C)c1C(C#N)Cc1cc(NC(S)C(N)=O)sn1 | 84.6 |
| CNc1nnnc(C)c1[C](C#N)Cc1cc(NC(S)C(N)=O)sn1 | CNc1nnnc(C)c1[C-](C#N)Cc1cc(NC(S)C(N)=O)sn1 | 65.6 |
| CNc1nnnc(C)c1C(C#N)Cc1cc([N]C(S)C(N)=O)sn1 | CNc1nnnc(C)c1C(C#N)Cc1cc([N-]C(S)C(N)=O)sn1 | 80.0 |
| CNc1nnnc(C)c1C(C#N)Cc1cc(N[C](S)C(N)=O)sn1 | CNc1nnnc(C)c1C(C#N)Cc1cc(N[C-](S)C(N)=O)sn1 | 60.1 |
| CNc1nnnc(C)c1C(C#N)Cc1cc(NC([S])C(N)=O)sn1 | CNc1nnnc(C)c1C(C#N)Cc1cc(NC([S-])C(N)=O)sn1 | 81.1 |
| C[N]c1nocc1Cl | C[N-]c1nocc1Cl | 50.8 |
| C[N]c1nonc1C(C)=O | C[N-]c1nonc1C(C)=O | 62.0 |
| [CH2]C(=O)c1nonc1NC | [CH2-]C(=O)c1nonc1NC | 61.3 |